**Electron affinities of radicals (calculated, isolated molecules, 298.15 K, ±0.03 eV)**

{"radical": "[NH]Cc1cccc(C(=O)OCCO)c1", "anion": "[NH-]Cc1cccc(C(=O)OCCO)c1", "electron_affinity_ev": 1.287}
{"radical": "CC(=O)[C]1CCN(Br)CC1", "anion": "CC(=O)[C-]1CCN(Br)CC1", "electron_affinity_ev": 1.856}
{"radical": "[CH2]C(=O)C1CCN(Br)CC1", "anion": "[CH2-]C(=O)C1CCN(Br)CC1", "electron_affinity_ev": 2.162}
{"radical": "[CH2]C(=O)Nc1cc2ccc(F)cc2o1", "anion": "[CH2-]C(=O)Nc1cc2ccc(F)cc2o1", "electron_affinity_ev": 2.247}
{"radical": "NCc1cccc(C(=O)OCC[O])c1", "anion": "NCc1cccc(C(=O)OCC[O-])c1", "electron_affinity_ev": 2.473}
{"radical": "CC(=O)[N]c1cc2ccc(F)cc2o1", "anion": "CC(=O)[N-]c1cc2ccc(F)cc2o1", "electron_affinity_ev": 2.833}
{"radical": "NC(=O)c1cc2ncc3c(c2nn1)[N]N=N3", "anion": "NC(=O)c1cc2ncc3nn[n-]c3c2nn1", "electron_affinity_ev": 4.773}